Geometry, calculated (gas phase, Å, at the energy minimum):

51
C16H28FNO4S
H 0.315 2.678 -1.468
C 0.189 -0.467 1.609
H -2.515 2.485 -3.624
H -0.174 -1.901 0.010
H 2.727 0.789 0.476
S 2.848 -1.654 -0.534
H -0.849 1.928 -3.537
O -1.361 1.309 1.234
N 0.060 0.720 -0.602
H 1.848 -0.659 2.939
C 0.801 1.698 -1.383
H 3.593 -1.495 1.641
H -2.135 0.808 -3.976
H -1.761 -1.203 -2.810
O 3.229 -3.999 1.417
H -4.251 1.645 -2.028
C -0.860 -0.794 -2.319
H -3.774 0.752 -0.578
H 0.769 -4.611 1.807
H -3.782 -0.045 -2.155
C 2.228 -3.070 1.790
C -0.479 -1.706 1.041
H 1.206 2.692 0.919
H 1.798 1.842 -0.978
C 1.727 -0.541 1.860
H -0.267 -0.310 2.587
C -2.117 1.319 -1.855
C 2.578 -1.672 1.271
O -0.215 -2.849 1.833
H 1.619 -1.310 -0.941
C -1.150 0.245 -1.261
H 0.841 -3.719 0.280
H 3.012 1.225 2.162
H -1.950 2.227 -1.280
H -2.665 2.851 1.098
H 2.253 -3.022 2.881
H -1.741 -0.277 -0.509
C -1.880 1.650 -3.330
H -1.230 3.192 2.091
C 1.063 1.742 1.428
C -3.565 0.893 -1.639
C -0.069 0.866 0.851
C 0.875 -3.619 1.371
C 2.270 0.843 1.463
H -1.108 3.173 0.321
H 0.935 1.292 -2.383
F 0.714 2.043 2.745
H -1.561 -1.568 1.063
O 0.236 -1.186 -2.643
H 3.312 -3.942 0.458
C -1.590 2.710 1.184
SMILES: CO[C@@]1(N(C)[C@H](C=O)C(C)C)[C@@H](F)C[C@@H]2[C@H](S)[C@H](O)COC[C@@H]21

27
C11H13NO2
C 0.715 2.521 1.483
C -0.686 -1.576 -1.363
O 0.601 -0.817 1.943
C 0.370 -3.554 -2.244
H 2.570 3.073 0.663
N -0.489 0.582 0.544
C -0.582 -2.547 -2.353
H -1.803 3.377 1.846
H 0.754 3.282 2.256
H -2.652 1.947 1.234
H -1.451 -0.817 -1.451
C 1.211 -3.597 -1.137
C -0.531 1.674 1.485
C 1.714 2.417 0.610
C -1.743 2.538 1.149
H -0.742 0.793 -0.406
O -1.692 2.988 -0.196
H 0.450 -4.306 -3.016
H -0.661 1.247 2.481
H 1.739 -2.651 0.730
H -1.249 -2.519 -3.203
H -0.891 3.511 -0.297
H 1.714 1.654 -0.156
C 0.118 -0.595 0.845
C 0.163 -1.610 -0.256
H 1.948 -4.382 -1.047
C 1.104 -2.632 -0.144
SMILES: C=C[C@@H](CO)NC(=O)c1ccccc1

17
C5H9NO2
H -1.207 -0.783 -1.142
H 2.069 1.091 -0.190
H -0.982 -1.007 2.201
H 0.785 2.156 -0.823
O 1.145 0.486 -1.947
N 0.112 0.354 0.057
H -1.806 0.460 2.761
H -2.244 -0.285 1.207
H 0.623 -1.366 -2.625
H -0.219 -1.735 -0.011
O -0.002 1.867 1.708
C 1.098 1.124 -0.693
C -0.231 -0.861 -0.660
C 0.892 -0.886 -1.690
C -0.388 0.812 1.229
C -1.426 -0.061 1.890
H 1.783 -1.365 -1.271
SMILES: CC(=O)N1CCOC1

34
C10H15BN3O3PS
S -1.946 0.031 4.917
H 1.348 -1.276 -5.455
H -1.821 -1.063 2.768
C -1.582 -0.070 3.142
H -0.138 1.890 -1.426
H -0.578 2.641 2.468
C 0.941 -1.022 -0.989
N -0.731 -2.992 1.304
C 0.651 -0.552 -3.126
P 0.188 0.332 2.827
H 1.147 2.552 2.887
H 2.296 -2.577 -1.478
O 0.761 -0.544 -5.662
C 0.161 2.141 3.096
H -0.764 1.319 -5.506
H -2.248 0.652 2.669
N 1.657 -1.861 -1.772
N 1.504 -1.587 -3.071
O 2.181 -1.280 0.996
H -1.546 0.968 -1.900
H -1.412 1.567 0.596
H 2.141 -1.191 1.958
H -1.683 -0.133 0.254
B 0.260 0.006 -4.524
C -0.017 -2.157 0.941
H 1.098 1.022 0.735
C 0.302 0.305 0.966
C -0.630 0.921 -1.311
C -0.951 0.675 0.168
C 0.267 -0.162 -1.819
C 0.880 -1.051 0.501
H -1.062 -0.897 5.301
O -0.597 1.061 -4.596
H -0.077 2.331 4.141
SMILES: C[P@@](CS)[C@@H]1CCc2c(B(O)O)n[nH]c2[C@]1(O)C#N

34
C10H15BN3O3PS
B 4.361 -0.806 -0.643
O -0.284 1.649 1.883
C 1.795 -0.116 -0.106
H 5.435 -1.302 0.871
H -1.158 -0.723 -0.361
H 5.116 -0.811 -2.422
S -3.647 -1.880 -0.066
N -1.453 -1.358 2.940
H -3.632 -0.352 1.784
C -0.293 0.361 1.297
O 4.281 -0.619 -1.989
C -3.764 -0.241 0.711
H 1.836 -0.500 3.045
H -2.742 1.914 -2.232
C -0.946 -0.600 2.227
N 3.201 -0.730 1.558
H -2.749 -2.380 0.790
H -1.160 2.038 1.752
C -3.240 1.126 -1.673
H -4.309 1.336 -1.682
C -1.016 0.325 -0.077
O 5.529 -1.216 -0.081
H -4.787 0.102 0.552
P -2.690 1.126 0.073
N 1.998 -0.435 2.055
H 0.918 -0.675 -1.963
H -0.699 1.112 -2.063
H -3.063 0.162 -2.152
C -0.141 1.016 -1.133
H 0.104 2.024 -0.791
C 1.124 -0.060 1.089
C 1.147 0.235 -1.403
H 1.825 0.819 -2.024
C 3.102 -0.543 0.232
SMILES: C[P@@](CS)[C@H]1CCc2c(B(O)O)n[nH]c2[C@]1(O)C#N

19
C7H10O2
H -0.398 -1.157 -2.728
C 0.332 -0.628 -2.092
C -0.226 1.817 -0.012
C -0.766 0.623 -0.266
H -1.529 -3.094 0.926
C -0.519 -1.571 1.993
H 0.030 -0.643 1.985
H 1.483 2.682 0.932
H -1.842 0.505 -0.276
H -0.908 2.635 0.189
H 0.940 -0.694 -0.055
C 0.002 -0.625 -0.610
H 1.863 1.269 -0.071
H 1.482 2.806 -0.819
O -0.779 -1.791 -0.400
H -0.741 -2.026 2.944
C -0.958 -2.177 0.890
C 1.231 2.149 0.015
O 1.303 -0.081 -2.546
SMILES: C=CO[C@@H](C=O)/C=C\C